Conformers, calculated (isolated molecules, atoms numbered as in the SMILES, hydrogens last, ±0.1 kcal/mol)

CO[C@@]1([N+](=O)[O-])CCC[C@@H](C)[C@@H]1S:

conformer: shape | energy above the lowest (kcal/mol)
1: C1-O2-C3-N4 -74°; O2-C3-N4-O5 177°; C10-C12-S13-H28 -173°; O2 on C3 equatorial; N4 on C3 axial; C11 on C10 equatorial; S13 on C12 equatorial | 0.00
2: C1-O2-C3-N4 -67°; O2-C3-N4-O5 -62°; C10-C12-S13-H28 161°; O2 on C3 axial; N4 on C3 equatorial; C11 on C10 axial; S13 on C12 axial | 0.24
3: C1-O2-C3-N4 -79°; O2-C3-N4-O5 -168°; C10-C12-S13-H28 -46°; O2 on C3 equatorial; N4 on C3 axial; C11 on C10 equatorial; S13 on C12 equatorial | 0.82
4: C1-O2-C3-N4 61°; O2-C3-N4-O5 -83°; C10-C12-S13-H28 158°; O2 on C3 axial; N4 on C3 equatorial; C11 on C10 axial; S13 on C12 axial | 1.25
5: C1-O2-C3-N4 69°; O2-C3-N4-O5 -171°; C10-C12-S13-H28 -50°; O2 on C3 equatorial; N4 on C3 axial; C11 on C10 equatorial; S13 on C12 equatorial | 1.55

CO[C@@]1([N+](=O)[O-])CCC[C@@H](C)[C@H]1S:

1: C1-O2-C3-N4 -70°; O2-C3-N4-O5 -74°; C10-C12-S13-H28 -178°; O2 on C3 equatorial; N4 on C3 axial; C11 on C10 equatorial; S13 on C12 axial | 0.00
2: C1-O2-C3-N4 64°; O2-C3-N4-O5 75°; C10-C12-S13-H28 154°; O2 on C3 equatorial; N4 on C3 axial; C11 on C10 equatorial; S13 on C12 axial | 0.24
3: C1-O2-C3-N4 -77°; O2-C3-N4-O5 5°; C10-C12-S13-H28 76°; O2 on C3 axial; N4 on C3 equatorial; C11 on C10 axial; S13 on C12 equatorial | 0.29
4: C1-O2-C3-N4 69°; O2-C3-N4-O5 84°; C10-C12-S13-H28 67°; O2 on C3 equatorial; N4 on C3 axial; C11 on C10 equatorial; S13 on C12 axial | 0.82
5: C1-O2-C3-N4 -72°; O2-C3-N4-O5 101°; C10-C12-S13-H28 44°; O2 on C3 equatorial; N4 on C3 axial; C11 on C10 equatorial; S13 on C12 axial | 1.89

CO[C@@]1([N+](=O)[O-])CCC[C@H](C)[C@H]1S:

1: C1-O2-C3-N4 -76°; O2-C3-N4-O5 5°; C10-C12-S13-H28 70°; O2 on C3 axial; N4 on C3 equatorial; C11 on C10 equatorial; S13 on C12 equatorial | 0.00
2: C1-O2-C3-N4 -77°; O2-C3-N4-O5 -174°; C10-C12-S13-H28 -93°; O2 on C3 axial; N4 on C3 equatorial; C11 on C10 equatorial; S13 on C12 equatorial | 1.26
3: C1-O2-C3-N4 70°; O2-C3-N4-O5 -173°; C10-C12-S13-H28 -160°; O2 on C3 axial; N4 on C3 equatorial; C11 on C10 equatorial; S13 on C12 equatorial | 3.05

CO[C@@]1([N+](=O)[O-])CNCCC[C@@H]1Cc1ccoc1:

1: C1-O2-C3-N4 -72°; O2-C3-N4-O5 177°; C11-C12-C13-C14 67°; C12-C13-C14-C15 64° | 0.00
2: C1-O2-C3-N4 76°; O2-C3-N4-O5 175°; C11-C12-C13-C14 69°; C12-C13-C14-C15 -102° | 2.21
3: C1-O2-C3-N4 -67°; O2-C3-N4-O5 151°; C11-C12-C13-C14 69°; C12-C13-C14-C15 -149° | 2.81
4: C1-O2-C3-N4 -62°; O2-C3-N4-O5 142°; C11-C12-C13-C14 71°; C12-C13-C14-C15 66° | 3.59
5: C1-O2-C3-N4 -76°; O2-C3-N4-O5 -4°; C11-C12-C13-C14 71°; C12-C13-C14-C15 67° | 3.89